## Conformers, computed (gas phase, atoms numbered as in the SMILES, hydrogens last, ±0.004 eV)

### C[C@@](S)([C@@H]1CCCCOC1)[C@@H](S)[Si](C)(C)C

conformer: shape | ΔE (eV)
1: C1-C2-S3-H20 -45°; C1-C2-C4-C5 -48°; C1-C2-C11-S12 -76°; C2-C11-S12-H33 -76°; C2-C11-Si13-C14 -83° | 0.000
2: C1-C2-S3-H20 59°; C1-C2-C4-C5 -63°; C1-C2-C11-S12 -75°; C2-C11-S12-H33 81°; C2-C11-Si13-C14 41° | 0.068
3: C1-C2-S3-H20 -53°; C1-C2-C4-C5 59°; C1-C2-C11-S12 59°; C2-C11-S12-H33 88°; C2-C11-Si13-C14 -179° | 0.099
4: C1-C2-S3-H20 -70°; C1-C2-C4-C5 57°; C1-C2-C11-S12 60°; C2-C11-S12-H33 -71°; C2-C11-Si13-C14 -175° | 0.102
5: C1-C2-S3-H20 -180°; C1-C2-C4-C5 179°; C1-C2-C11-S12 -83°; C2-C11-S12-H33 76°; C2-C11-Si13-C14 161° | 0.120

### C[C@@](S)([C@@H]1CCCCOC1)[C@H](S)[Si](C)(C)C

1: C1-C2-S3-H20 173°; C1-C2-C4-C5 73°; C1-C2-C11-S12 -168°; C2-C11-S12-H33 -82°; C2-C11-Si13-C14 -153° | 0.000
2: C1-C2-S3-H20 -47°; C1-C2-C4-C5 74°; C1-C2-C11-S12 -170°; C2-C11-S12-H33 -68°; C2-C11-Si13-C14 86° | 0.051
3: C1-C2-S3-H20 165°; C1-C2-C4-C5 69°; C1-C2-C11-S12 -45°; C2-C11-S12-H33 86°; C2-C11-Si13-C14 -156° | 0.117
4: C1-C2-S3-H20 -37°; C1-C2-C4-C5 -65°; C1-C2-C11-S12 65°; C2-C11-S12-H33 75°; C2-C11-Si13-C14 -155° | 0.145
5: C1-C2-S3-H20 -58°; C1-C2-C4-C5 53°; C1-C2-C11-S12 -37°; C2-C11-S12-H33 -91°; C2-C11-Si13-C14 -39° | 0.164

### C[C@@](S)([C@H]1CCCCOC1)[C@@H](S)[Si](C)(C)C

1: C1-C2-S3-H20 97°; C1-C2-C4-C5 172°; C1-C2-C11-S12 -74°; C2-C11-S12-H33 79°; C2-C11-Si13-C14 -85° | 0.000
2: C1-C2-S3-H20 -71°; C1-C2-C4-C5 -54°; C1-C2-C11-S12 45°; C2-C11-S12-H33 141°; C2-C11-Si13-C14 43° | 0.059
3: C1-C2-S3-H20 97°; C1-C2-C4-C5 169°; C1-C2-C11-S12 -66°; C2-C11-S12-H33 -153°; C2-C11-Si13-C14 171° | 0.093
4: C1-C2-S3-H20 175°; C1-C2-C4-C5 -48°; C1-C2-C11-S12 -180°; C2-C11-S12-H33 -79°; C2-C11-Si13-C14 -94° | 0.094
5: C1-C2-S3-H20 -160°; C1-C2-C4-C5 54°; C1-C2-C11-S12 164°; C2-C11-S12-H33 75°; C2-C11-Si13-C14 154° | 0.095

### C[C@@](S)([C@H]1CCCCOC1)[C@H](S)[Si](C)(C)C

1: C1-C2-S3-H20 -45°; C1-C2-C4-C5 -168°; C1-C2-C11-S12 71°; C2-C11-S12-H33 75°; C2-C11-Si13-C14 -158° | 0.000
2: C1-C2-S3-H20 -47°; C1-C2-C4-C5 -52°; C1-C2-C11-S12 -179°; C2-C11-S12-H33 121°; C2-C11-Si13-C14 -50° | 0.119
3: C1-C2-S3-H20 38°; C1-C2-C4-C5 52°; C1-C2-C11-S12 155°; C2-C11-S12-H33 83°; C2-C11-Si13-C14 65° | 0.123
4: C1-C2-S3-H20 46°; C1-C2-C4-C5 -53°; C1-C2-C11-S12 179°; C2-C11-S12-H33 162°; C2-C11-Si13-C14 -61° | 0.136
5: C1-C2-S3-H20 -54°; C1-C2-C4-C5 -56°; C1-C2-C11-S12 -45°; C2-C11-S12-H33 80°; C2-C11-Si13-C14 -156° | 0.166

### C[C@@](S)(COc1ccccc1)n1ncnn1

1: C1-C2-S3-H20 -176°; C1-C2-C4-O5 61°; C2-C4-O5-C6 175°; C4-O5-C6-C7 5°; C1-C2-N12-N13 -176° | 0.000
2: C1-C2-S3-H20 -176°; C1-C2-C4-O5 61°; C2-C4-O5-C6 179°; C4-O5-C6-C7 -178°; C1-C2-N12-N13 -176° | 0.000
3: C1-C2-S3-H20 -173°; C1-C2-C4-O5 54°; C2-C4-O5-C6 88°; C4-O5-C6-C7 20°; C1-C2-N12-N13 -20° | 0.057
4: C1-C2-S3-H20 177°; C1-C2-C4-O5 180°; C2-C4-O5-C6 179°; C4-O5-C6-C7 180°; C1-C2-N12-N13 -47° | 0.082
5: C1-C2-S3-H20 -52°; C1-C2-C4-O5 56°; C2-C4-O5-C6 178°; C4-O5-C6-C7 -179°; C1-C2-N12-N13 38° | 0.090

### C[C@@](S)(Nc1ccc[nH]1)c1cnc2cc(/C=N/O)ccc2n1

1: C1-C2-S3-H26 175°; C1-C2-N4-C5 55°; C2-N4-C5-C6 -89°; C1-C2-C10-C11 -172°; C14-C15-C16-N17 180° | 0.000
2: C1-C2-S3-H26 177°; C1-C2-N4-C5 53°; C2-N4-C5-C6 -92°; C1-C2-C10-C11 -170°; C14-C15-C16-N17 -180° | 0.002
3: C1-C2-S3-H26 178°; C1-C2-N4-C5 69°; C2-N4-C5-C6 -2°; C1-C2-C10-C11 -168°; C14-C15-C16-N17 -180° | 0.066
4: C1-C2-S3-H26 52°; C1-C2-N4-C5 167°; C2-N4-C5-C6 -99°; C1-C2-C10-C11 164°; C14-C15-C16-N17 -1° | 0.087